Proton affinities of CS(=O)C1CC=CC(=O)C1 (computed, gas phase, 298.15 K, from a machine-learned potential, ±2 kJ/mol):

| ion formed | atom | proton affinity (kJ/mol) |
| --- | --- | --- |
| CS(=[OH+])C1CC=CC(=O)C1 | O | 878.1 |
| CS(=O)C1CC=CC(=[OH+])C1 | O | 850.9 |